## Computed bond strengths (isolated molecules, 298.15 K, some bonds left out, machine-learned potential, ±1.9 kJ/mol)

### NC=C=CC1CC1

bond: radicals formed | bond dissociation enthalpy (kJ/mol)
- C-H: NC=C=CC1[CH]C1 + [H] (hydrogen atom) | 453.8
- C-H: NC=C=C[C]1CC1 + [H] (hydrogen atom) | 407.9
- C-H: N[C]=C=CC1CC1 + [H] (hydrogen atom) | 373.3
- N-H: [NH]C=C=CC1CC1 + [H] (hydrogen atom) | 366.2
- C-C: [CH]=C=CN + [CH]1CC1 | 353.3
- C-H: NC=C=[C]C1CC1 + [H] (hydrogen atom) | 350.1
- C-N: [NH2] (amino radical) + [CH]=C=CC1CC1 | 314.9

### CN(C)c1cnno1

- C-H: CN(C)c1[c]nno1 + [H] (hydrogen atom) | 507.9
- C-H: [CH2]N(C)c1cnno1 + [H] (hydrogen atom) | 388.1
- C-N: [CH3] (methyl radical) + C[N]c1cnno1 | 298.3

### CC(C)(C)BCC=O

- B-H: CC(C)(C)[B]CC=O + [H] (hydrogen atom) | 436.0
- C-B: [BH]C(C)(C)C + [CH2]C=O | 410.8
- C-B: C[C](C)C (tert-butyl radical) + [BH]CC=O | 403.6
- C-H: CC(C)(C)B[CH]C=O + [H] (hydrogen atom) | 380.4
- C-H: CC(C)(C)BC[C]=O + [H] (hydrogen atom) | 373.7
- C-C: [CH2]BC(C)(C)C + [CH]=O (formyl radical) | 326.1
- C-C: [CH3] (methyl radical) + C[C](C)BCC=O | 306.3

### Oc1ncccc1Cl

- C-H: Oc1nc[c]cc1Cl + [H] (hydrogen atom) | 480.0
- C-O: [OH] (hydroxyl radical) + Clc1[c]nccc1 | 479.1
- C-H: Oc1ncc[c]c1Cl + [H] (hydrogen atom) | 478.2
- C-H: Oc1n[c]ccc1Cl + [H] (hydrogen atom) | 457.4
- C-Cl: Oc1[c]cccn1 + [Cl] (chlorine atom) | 403.1
- O-H: [O]c1ncccc1Cl + [H] (hydrogen atom) | 398.9

### CC(C)C1CCOCC1

- C-H: [CH2]C(C)C1CCOCC1 + [H] (hydrogen atom) | 425.2
- C-H: CC(C)C1[CH]COCC1 + [H] (hydrogen atom) | 419.7
- C-H: CC(C)[C]1CCOCC1 + [H] (hydrogen atom) | 407.4
- C-H: C[C](C)C1CCOCC1 + [H] (hydrogen atom) | 405.4
- C-H: CC(C)C1C[CH]OCC1 + [H] (hydrogen atom) | 401.1
- C-C: [CH3] (methyl radical) + C[CH]C1CCOCC1 | 365.9
- C-C: C[CH]C (isopropyl radical) + [CH]1CCOCC1 | 360.3

### Sc1cc(S)[nH]n1

- C-H: Sc1[c]c(S)[nH]n1 + [H] (hydrogen atom) | 509.4
- C-S: Sc1c[c][nH]n1 + [SH] (sulfanyl radical) | 394.0
- N-H: SC1=CC(S)=N[N]1 + [H] (hydrogen atom) | 389.6
- C-S: [SH] (sulfanyl radical) + Sc1c[c]n[nH]1 | 384.2
- S-H: [S]c1cc(S)[nH]n1 + [H] (hydrogen atom) | 339.3
- S-H: [S]c1cc(S)n[nH]1 + [H] (hydrogen atom) | 318.3

### FC(F)(F)CO[SiH3]

- C-F: [F] (fluorine atom) + F[C](F)CO[SiH3] | 532.5
- O-Si: [O]CC(F)(F)F + [SiH3] | 473.5
- C-H: FC(F)(F)[CH]O[SiH3] + [H] (hydrogen atom) | 406.7
- C-O: [CH2]C(F)(F)F + [O][SiH3] | 401.5
- C-C: F[C](F)F + [CH2]O[SiH3] | 399.9
- Si-H: FC(F)(F)CO[SiH2] + [H] (hydrogen atom) | 389.2

### N=C=NCc1cccs1

- C-H: N=C=NCc1cc[c]s1 + [H] (hydrogen atom) | 492.5
- C-H: N=C=NCc1c[c]cs1 + [H] (hydrogen atom) | 486.6
- C-H: N=C=NCc1[c]ccs1 + [H] (hydrogen atom) | 484.0
- C-C: [CH2]N=C=N + [c]1cccs1 | 419.5
- N-H: [N]=C=NCc1cccs1 + [H] (hydrogen atom) | 373.8
- C-H: N=C=N[CH]c1cccs1 + [H] (hydrogen atom) | 334.7
- C-N: [N]=C=N + [CH2]c1cccs1 | 247.7